Heats of reaction, computed (isolated molecules, 298.15 K, from a machine-learned potential, ±0.5 kcal/mol)

reaction: type; heat of reaction (kcal/mol); Gibbs energy of reaction (kcal/mol)
- C#CC=CC(C)(C)C + O ⇌ C#CC(O)CC(C)(C)C: addition of water to the C=C bond; -4.0; 7.4
- C#CC=CC(C)(C)C + BrBr ⇌ C#CC(Br)C(Br)C(C)(C)C: addition of bromine to the C=C bond; -19.5; -7.6
- C#CC=CC(C)(C)C + Br ⇌ C#CCC(Br)C(C)(C)C: addition of hydrogen bromide to the C=C bond; -13.0; -2.1
- C#CC=CC(C)(C)C + O ⇌ C#CCC(O)C(C)(C)C: addition of water to the C=C bond; -8.8; 2.7
- C#CC=CC1CC1 + Cl ⇌ C#CCC(Cl)C1CC1: addition of hydrogen chloride to the C=C bond; -11.5; -0.8
- C#CC=CC1CC1 + [H][H] ⇌ C=CC=CC1CC1: hydrogenation of the C#C bond to C=C; -40.4; -31.5
- C#CC=CC1CC1 + BrBr ⇌ C#CC(Br)C(Br)C1CC1: addition of bromine to the C=C bond; -21.9; -10.4
- C#CC=CC1CC1 + ClCl ⇌ C#CC=CC1(Cl)CC1 + Cl: chlorination of a saturated carbon; -26.0; -24.9
- C#CC=CCC#C + C ⇌ C#CC + C#CCC=C: exchange of groups with methane; 5.7; 4.6
- C#CC=CCC#C + ClCl ⇌ C#CC=CC(Cl)C#C + Cl: chlorination of a saturated carbon; -25.4; -24.9
- C#CC=CCC#C + Cl ⇌ C#CCC(Cl)CC#C: addition of hydrogen chloride to the C=C bond; -13.1; -2.3
- C#CC=CCC#C + [H][H] ⇌ C#CCCCC#C: hydrogenation of the C=C bond; -27.7; -18.5
- C#CC=CCC=C + O ⇌ C#CC=CCC(C)O: addition of water to the C=C bond; -13.4; -1.9
- C#CC=CCC=C + C=CC=C ⇌ C#CC=CCC1CC=CCC1: Diels-Alder reaction with 1,3-butadiene; -40.4; -25.3
- C#CC=CCC=C + Cl ⇌ C#CC(Cl)CCC=C: addition of hydrogen chloride to the C=C bond; -9.8; 1.1
- C#CC=CCC=C + C ⇌ C#CC + C=CCC=C: exchange of groups with methane; 6.2; 5.4
- C#CC=CCCl + Br ⇌ C#CC(Br)CCCl: addition of hydrogen bromide to the C=C bond; -13.2; -2.2
- C#CC=CCCl + Cl ⇌ C#CC(Cl)CCCl: addition of hydrogen chloride to the C=C bond; -10.8; 0.2
- C#CC=CCCl + ClCl ⇌ C#CC=CC(Cl)Cl + Cl: chlorination of a saturated carbon; -26.4; -25.7
- C#CC=CCCl + [H][H] ⇌ C=CC=CCCl: hydrogenation of the C#C bond to C=C; -42.6; -33.7
- C#CC=COOC + BrBr ⇌ C#CC(Br)C(Br)OOC: addition of bromine to the C=C bond; -21.2; -9.7
- C#CC=COOC + O ⇌ C#CCC(O)OOC: addition of water to the C=C bond; -14.2; -2.7
- C#CC=COOC + Br ⇌ C#CC(Br)COOC: addition of hydrogen bromide to the C=C bond; -10.2; 0.4
- C#CC=COOC + [H][H] ⇌ C=CC=COOC: hydrogenation of the C#C bond to C=C; -42.0; -33.0
- C#CC=COS(=O)(=O)O + Br ⇌ C#CC(Br)COS(=O)(=O)O: addition of hydrogen bromide to the C=C bond; -12.3; -1.3
- C#CC=COS(=O)(=O)O + [H][H] ⇌ C=CC=COS(=O)(=O)O: hydrogenation of the C#C bond to C=C; -43.2; -34.2
- C#CC=COS(=O)(=O)O + Cl ⇌ C#CC(Cl)COS(=O)(=O)O: addition of hydrogen chloride to the C=C bond; -10.0; 1.1
- C#CC=COS(=O)(=O)O + C ⇌ C#C + CC=COS(=O)(=O)O: exchange of groups with methane; 6.7; 6.3
- C#CC=CS + C ⇌ C#C + CC=CS: exchange of groups with methane; 10.8; 10.4
- C#CC=CS + Br ⇌ C#CCC(S)Br: addition of hydrogen bromide to the C=C bond; -9.5; 1.0
- C#CC=CS + O ⇌ C#CCC(O)S: addition of water to the C=C bond; -6.4; 4.7
- C#CC=CS + Br ⇌ C#CC(Br)CS: addition of hydrogen bromide to the C=C bond; -9.6; 0.8